Isomers (computed, isolated molecules, 298.15 K)

**C7H15N4O4P (±0.011 eV)**

| isomer | enthalpy above the lowest of these (eV) |
| --- | --- |
| CP(C)[C@@H](CO)[C@H](O)[C@H](NO)c1nnon1 | 0.039 |
| CP(C)[C@@H](CO)[C@@H](O)[C@@H](NO)c1nnon1 | 0.000 |
| CP(C)[C@@H](CO)[C@H](O)[C@@H](NO)c1nnon1 | 0.021 |
| CP(C)[C@@H](CO)[C@@H](O)[C@H](NO)c1nnon1 | 0.022 |

**C15H20O3 (±0.03 eV)**

| isomer | enthalpy above the lowest of these (eV) |
| --- | --- |
| COc1ccc([C@H]2CC[C@H](OC(C)=O)CC2)cc1 | 0.247 |
| COc1ccc([C@H]2CC[C@H](CC(=O)O)CC2)cc1 | 0.000 |
| COc1ccc([C@@H]2C(=O)OC[C@H]2C(C)(C)C)cc1 | 0.523 |
| C=C[C@@H](OC(=O)COc1ccccc1)C(C)(C)C | 1.176 |
| C=C[C@@H](OC(=O)Cc1ccc(OC)cc1)C(C)C | 1.178 |
| COc1ccc([C@H]2CC[C@H](C(=O)OC)CC2)cc1 | 0.478 |

**C8H13FO (±0.02 eV)**

| isomer | enthalpy above the lowest of these (eV) |
| --- | --- |
| C=CCC[C@@H](F)CC(C)=O | 0.490 |
| C=C[C@@H](CF)C[C@@H](O)C=C | 1.344 |
| COC[C@@H]1C=CCC[C@H]1F | 0.799 |
| F[C@H]1CC[C@@H]([C@@H]2CO2)CC1 | 0.823 |
| F[C@@H]1CO[C@H]2CCCC[C@@H]12 | 0.005 |
| CO[C@@]1(F)CC[C@H]2C[C@H]2C1 | 0.767 |
| O=C[C@H]1CC[C@H](CF)CC1 | 0.000 |
| C=CO[C@@H](/C=C\F)C(C)C | 1.469 |
| CC(C)C/C=C/C(=O)CF | 0.611 |
| OCC[C@@H]1CCC=C[C@H]1F | 0.403 |
| COC/C=C/[C@@H]1C[C@H]1CF | 2.096 |
| C=C[C@@H](CC)OC/C=C\F | 1.702 |

**C18H27N3O2 (±0.014 eV)**

| isomer | enthalpy above the lowest of these (eV) |
| --- | --- |
| CC[C@@H]1C[C@@H](NCc2ccnnc2)[C@@H]2[C@H](CC[C@@H]2C(C)=O)CO1 | 0.038 |
| CC[C@@H]1C[C@@H](NCc2ccnnc2)[C@@H]2[C@H](CC[C@H]2C(C)=O)CO1 | 0.000 |
| CC[C@@H]1C[C@@H](NCc2ccnnc2)[C@@H]2[C@@H](CC[C@H]2C(C)=O)CO1 | 0.138 |
| CC[C@@H]1C[C@@H](NCc2ccnnc2)[C@@H]2[C@@H](CC[C@@H]2C(C)=O)CO1 | 0.106 |

**C9H20NP (±0.02 eV)**

| isomer | enthalpy above the lowest of these (eV) |
| --- | --- |
| C[C@@H](CP(C)C)[C@@H]1CCNC1 | 0.448 |
| CC(C)/C=C/N(C)CP(C)C | 1.063 |
| CP(C)[C@@H]1CCCCNCC1 | 0.746 |
| CP(C)[C@H]1CC[C@H](CN)CC1 | 0.000 |
| C/N=C(\CC(C)(C)C)P(C)C | 0.680 |

**C13H13F (±0.01 eV)**

| isomer | enthalpy above the lowest of these (eV) |
| --- | --- |
| C=C[C@@H]1C[C@@H]1/C=C\c1ccc(F)cc1 | 0.053 |
| C=C[C@@H]1C[C@@H]1/C=C/c1ccc(F)cc1 | 0.006 |
| C=C[C@@H]1C[C@H]1/C=C\c1ccc(F)cc1 | 0.000 |
| C=C[C@@H]1C[C@H]1/C=C/c1ccc(F)cc1 | 0.018 |

**C10H17OP (±0.01 eV)**

| isomer | enthalpy above the lowest of these (eV) |
| --- | --- |
| C#C[C@@H]1CCC[C@@H](P(C)C)[C@H]1O | 0.014 |
| C#C[C@@H]1CCC[C@@H](P(C)C)[C@@H]1O | 0.048 |
| C#C[C@@H]1CCC[C@H](P(C)C)[C@@H]1O | 0.025 |
| C#C[C@@H]1CCC[C@H](P(C)C)[C@H]1O | 0.000 |

**C13H18O2Si (±0.011 eV)**

| isomer | enthalpy above the lowest of these (eV) |
| --- | --- |
| COC(=O)c1cccc(/C=C/[Si](C)(C)C)c1 | 0.000 |
| COC(=O)c1cccc(/C=C\[Si](C)(C)C)c1 | 0.111 |